Tautomers, calculated (gas phase, 298.15 K, machine-learned potential, ±0.4 kcal/mol):

tautomer A: tautomer B | ΔH (A to B) (kcal/mol) | ΔG (A to B) (kcal/mol)
- C#CC1=CCC(=N)S1: C#Cc1ccc(N)s1 | -9.5 | -9.4
- CC(O)=Nc1cccs1: 2-acetamidothiophene (CC(=O)Nc1cccs1) | -9.8 | -10.3
- CC(=O)N=C1CC=CS1: 2-acetamidothiophene (CC(=O)Nc1cccs1) | -13.4 | -13.8
- C=C(O)N=C1CC=CS1: 2-acetamidothiophene (CC(=O)Nc1cccs1) | -31.5 | -32.0
- C=C(O)Nc1cccs1: 2-acetamidothiophene (CC(=O)Nc1cccs1) | -24.6 | -24.8
- C=C(O)Oc1cccs1: 2-acetoxythiophene (CC(=O)Oc1cccs1) | -26.0 | -26.3
- CC(=O)C1=CCC(=O)S1: CC(=O)c1ccc(O)s1 | 1.5 | 1.5
- C=C(O)c1ccc(O)s1: CC(=O)c1ccc(O)s1 | -14.2 | -14.8
- CC(O)=C1C=CC(=O)S1: CC(=O)c1ccc(O)s1 | 0.5 | -0.1
- CC(=O)C1C=CC(=O)S1: CC(=O)c1ccc(O)s1 | 1.1 | 0.9
- CC(=O)C1C=CC(=S)S1: CC(=O)c1ccc(S)s1 | -9.9 | -10.7
- C=C(O)C1C=CC(=S)S1: CC(=O)c1ccc(S)s1 | -20.9 | -22.1
- C=C(O)c1ccc(S)s1: CC(=O)c1ccc(S)s1 | -12.8 | -13.5
- CC(=O)C1=CCC(=S)S1: CC(=O)c1ccc(S)s1 | -11.0 | -11.5
- CC(C)C1=CCC(=N)S1: CC(C)c1ccc(N)s1 | -6.6 | -6.6